## Geometry, calculated (isolated molecules, Å, at the energy minimum)

18
C6H9NO2
H 2.5059 1.3434 1.2897
H 3.1060 -0.6485 2.5212
H 1.5772 -1.5269 1.9655
H -2.7575 -0.1778 1.0989
C 1.8749 0.4667 1.2824
H -3.3740 0.2596 -0.6031
C -0.1510 -0.4000 0.4446
H 0.3629 -1.2748 0.0348
H 0.3310 0.7619 -3.2098
C -1.3086 -0.0104 -0.4209
H 0.8692 0.7194 -1.5676
N 0.1907 0.4584 -2.2624
C -1.1050 0.2808 -1.8823
O 0.7750 0.6847 0.5152
C -2.5521 0.0279 0.0581
C 2.1890 -0.6399 1.9551
O -2.0318 0.3165 -2.6691
H -0.5018 -0.6409 1.4496

Structure: C=COCC(=C)C(N)=O

35
C10H21NO3
H -2.3999 -0.8561 -2.2869
H 1.3262 -1.1441 2.5167
H -0.0195 -2.5377 -2.8670
H 0.2817 4.2893 0.5870
O 0.8364 -2.5827 0.2943
C 1.2456 1.0593 -1.6018
C -1.7816 -1.2198 -1.4552
H 1.5464 3.5862 -0.4473
N -0.3753 -0.8850 -1.6473
O 0.8212 0.4684 0.6946
H 0.5546 -1.8904 -0.3301
H 2.0280 0.3175 -1.5339
H -1.1323 -0.0405 1.1316
H -2.1503 -0.7733 -0.5352
C -0.3342 1.1670 2.7184
H -0.2767 -1.3515 3.2173
H 0.2357 -3.3504 2.0505
H -0.6530 2.1094 2.2824
H -1.8887 -2.3013 -1.3878
H -0.8982 1.1373 -2.1602
O -0.1547 2.4455 -0.1126
C -0.1802 0.5346 -1.6056
H 1.3397 3.0071 1.2200
C -0.1812 0.0914 1.6564
H -0.4789 -1.0738 -3.7650
H 0.6162 1.3134 3.2326
C 0.2644 -1.2251 2.2754
C 0.0907 -1.4555 -2.9071
C 0.0238 -2.4735 1.4387
H 1.4577 1.9364 -2.1940
H -1.0399 -2.5207 1.1685
H 1.1416 -1.2194 -3.0523
H -1.0764 0.8569 3.4541
C 0.3935 1.2029 -0.3876
C 0.8177 3.3785 0.3384

Structure: CO[C@]1(O[C@H](C)CCO)C[C@H]1N(C)C

35
C10H21NO3
H 0.7110 -2.8090 0.8582
H -2.0360 2.3202 1.8561
C 1.2909 -0.4294 -0.2124
H -1.3384 0.1153 -3.6925
C 0.7053 -2.7236 -0.2401
H 3.2666 -3.0107 -0.8149
H 3.1524 -2.1245 0.7193
H 3.6769 -1.2908 -0.7578
H -1.5127 1.4556 -2.5346
H 1.9829 1.6793 -0.5712
H -0.2993 -2.4689 -0.5709
O 0.5544 2.4069 2.2051
H -2.7698 -0.1287 -0.8738
H -1.1473 -0.4563 0.9658
C -0.8382 0.6904 -2.9197
C -0.3166 1.4628 2.8022
H -2.3540 0.8027 2.6917
C -2.8543 0.4675 0.0306
H -0.4970 1.8109 3.8183
C -1.6341 1.3242 2.0565
H 0.4722 2.2719 1.2555
O -0.5389 1.2161 -0.0657
H 1.3707 -0.2826 0.8679
H 0.0491 1.1702 -3.3362
H 2.0688 0.5555 -2.0272
C 3.0036 -2.0528 -0.3691
C 0.2146 0.3668 -0.8710
H -3.6040 0.0152 0.6797
C -1.5244 0.5499 0.7537
C 1.6340 0.7850 -1.0653
H 0.1681 0.4807 2.8741
O -0.4749 -0.2304 -1.9005
H -3.1908 1.4699 -0.2344
N 1.6354 -1.7166 -0.7198
H 0.9739 -3.6930 -0.6576

Structure: CO[C@]1(O[C@H](C)CCO)C[C@@H]1N(C)C

35
C10H21NO3
H -1.3954 0.5666 2.5597
C 2.4502 -2.0928 -1.0675
O -1.4939 0.0170 -0.1162
C -1.6838 2.1144 1.0980
H -1.4195 -2.1307 -1.6478
C -1.2166 1.4332 -0.1755
H -0.0077 -2.8864 -0.7647
H -0.0432 -0.1953 -2.2957
C 2.4529 0.3100 -1.2286
H 3.5108 0.2735 -1.4846
H 2.0036 1.1482 -1.7613
O 0.3779 -0.8976 0.9346
H 2.3605 0.4940 -0.1501
C 0.3885 -0.8267 -1.5278
C -1.0398 1.5809 2.3670
H -1.5500 1.5339 -2.3082
H 2.0553 -2.9975 -1.5243
H -0.1360 1.5629 -0.2695
C -0.3768 -0.7847 -0.2329
H -1.4575 3.1786 1.0020
H 3.5129 -2.0438 -1.2996
C -0.2017 -1.7918 1.8820
H 0.6496 0.8306 1.8266
H -2.7698 2.0142 1.1804
H -1.3394 2.1989 3.2125
C -0.4957 -1.9874 -1.1092
H -1.2678 -1.5975 1.9942
H -2.9872 1.8212 -1.3234
O 0.3757 1.6127 2.3206
H 0.3045 -1.6211 2.8276
C -1.9149 2.0009 -1.3952
N 1.8134 -0.9260 -1.6478
H 2.3410 -2.1620 0.0218
H -0.0529 -2.8257 1.5682
H -1.7472 3.0754 -1.4650

Structure: CO[C@]1(O[C@@H](C)CCO)C[C@@H]1N(C)C

27
C12H8ClFN4S
C 0.4285 1.1862 -0.9896
H 0.9572 3.4574 -4.1041
H -1.1163 -2.2848 -0.4394
N -1.8292 1.8522 -0.9014
C -0.1768 -1.1815 1.9908
H 1.2575 -1.2210 0.4197
C -0.8970 -2.3308 1.6857
Cl 3.0471 0.3683 -1.0261
C -0.3929 -0.7362 3.2812
C 0.7330 -0.4818 1.0236
C -0.0125 0.4585 0.1154
C -0.6527 1.9641 -1.5301
N -1.1821 -1.3112 4.1587
C 1.7005 1.2762 -1.6276
N -1.7020 -2.9137 2.5921
H 2.8404 2.1337 -3.1867
C 1.8698 2.0772 -2.7171
C -0.4563 2.7923 -2.6692
F 0.2275 0.3557 3.7039
C 0.7816 2.8365 -3.2374
H 1.4913 0.0752 1.5730
H -1.2882 3.3629 -3.0533
H 0.1854 -3.3237 0.1304
H -1.4988 -3.8389 0.3288
S -1.6523 0.8211 0.3373
C -0.8287 -2.9858 0.3446
N -1.8340 -2.4079 3.7967

Structure: Cc1nnnc(F)c1Cc1snc2cccc(Cl)c12

31
C13H16O2
H -1.8890 -2.9476 -0.5820
H -1.3145 4.2804 1.6436
C -0.0129 -3.0343 0.4519
H 2.2518 0.0497 -2.4723
H -2.0397 1.9720 0.9845
C 1.2015 0.1350 -2.2083
H 0.6549 3.8460 -0.8745
C 1.2668 -2.4839 0.5276
C 1.6590 -1.4729 -0.3400
C 0.0390 2.7172 0.8490
H 2.6559 -1.0566 -0.2670
H -1.4935 -4.1223 1.5669
C -0.4248 -4.1553 1.3632
C -0.5016 -1.5249 -1.3805
C -0.1384 3.1564 -0.5852
H -1.1007 3.6477 -0.7138
H -0.9160 1.2576 2.2266
O -1.0725 1.5086 -2.0771
H -1.1976 -1.1357 -2.1104
H 1.9615 -2.8532 1.2710
O 1.1100 1.4082 -1.5313
H 1.0194 2.3310 1.0882
C 0.7793 -0.9829 -1.3037
H -0.2046 -5.1220 0.9085
C -0.8894 -2.5384 -0.5121
C -1.1215 2.0687 1.5455
C -0.6832 3.4547 1.9373
H 0.1071 -4.1072 2.3115
C -0.1187 1.9565 -1.4921
H 0.5936 0.1668 -3.1089
H -0.1811 3.5807 2.8839

Structure: Cc1ccc(COC(=O)CC2CC2)cc1